**Calculated geometry (isolated molecules, Å, at the energy minimum)**

OC[C@H]1CCC[C@@H](C(F)(F)F)CO1, C8H13F3O2

26
OC[C@H]1CCC[C@@H](C(F)(F)F)CO1
H -0.007 -0.532 1.330
O 1.075 0.901 0.269
H 2.041 -1.494 1.082
C -0.026 0.531 1.079
H 0.064 1.093 2.006
H 1.156 -1.514 -2.057
F -3.627 1.269 0.803
C 0.627 -1.010 -1.246
H 0.270 -1.800 -0.579
H 3.136 0.654 1.225
H -2.566 0.368 -1.293
C -2.463 0.939 1.374
H -1.973 -1.006 -0.381
C 2.605 -0.948 0.316
C -0.567 -0.236 -1.802
H -0.233 0.728 -2.194
H 2.229 0.417 -1.274
C 1.648 -0.135 -0.533
C -1.332 0.898 0.373
H -0.985 -0.789 -2.643
C -1.688 -0.031 -0.785
F -2.238 1.836 2.344
H 3.120 -1.682 -0.303
O 3.592 -0.130 0.906
H -1.219 1.921 0.008
F -2.641 -0.248 1.976

Rotational constants (GHz): 1.439, 0.448, 0.383

COCc1ccc(Cl)c(C(=O)[C@H]2CC[C@@H]3NCC[C@H]32)c1, C16H20ClNO2

40
COCc1ccc(Cl)c(C(=O)[C@H]2CC[C@@H]3NCC[C@H]32)c1
H 3.749 -3.053 -0.775
H 0.944 -4.313 0.530
C -0.216 1.672 -1.879
H 0.064 3.769 -2.171
H -1.328 -3.695 0.032
N 3.082 -2.682 -0.114
C -0.415 -1.718 -0.258
C -2.961 2.775 1.237
H -1.096 4.059 3.579
H 4.108 -0.832 -0.509
C -1.403 3.253 2.919
C 1.050 -1.648 0.209
O -0.644 -1.190 -2.587
C -1.338 3.366 -0.591
C 0.804 -3.894 -0.468
C -1.986 2.383 0.155
H -0.548 2.932 2.319
H -1.079 -1.415 0.550
H 0.952 -4.686 -1.199
O -2.447 3.756 2.111
H 3.801 -1.177 1.190
H 1.077 -2.020 1.239
H 1.941 -0.004 -0.875
C -1.713 1.050 -0.119
C -0.840 0.663 -1.141
H -3.854 3.216 0.795
H -2.211 0.287 0.465
C 3.380 -1.251 0.187
C 1.726 -2.703 -0.638
C 2.030 -0.493 0.095
C -0.643 -0.797 -1.441
H -3.264 1.883 1.798
H 1.933 0.266 0.870
C -0.451 3.014 -1.595
H -1.751 2.407 3.519
H -1.522 4.409 -0.371
Cl 0.923 1.314 -3.129
C -0.588 -3.225 -0.612
H 1.675 -2.378 -1.689
H -0.941 -3.303 -1.639

Rotational constants (GHz): 0.458, 0.199, 0.178